Conformers (computed, gas phase, atoms numbered as in the SMILES, hydrogens last, from a machine-learned potential, ±0.4 kJ/mol):

**C[C@]1(/C=C/[C@H]2CC[C@@H](COc3nc[nH]n3)C2)CNCSC1**

conformer	shape	energy above the lowest (kJ/mol)
1	C1-C2-C3-C4 11°; C3-C4-C5-C6 127°; C7-C8-C9-O10 66°; C8-C9-O10-C11 -103°; C9-O10-C11-N12 -15°; C1 on C2 axial; C3 on C2 equatorial	0.00
2	C1-C2-C3-C4 -105°; C3-C4-C5-C6 -120°; C7-C8-C9-O10 176°; C8-C9-O10-C11 -151°; C9-O10-C11-N12 177°; C1 on C2 axial; C3 on C2 equatorial	0.20
3	C1-C2-C3-C4 -116°; C3-C4-C5-C6 -126°; C7-C8-C9-O10 178°; C8-C9-O10-C11 -170°; C9-O10-C11-N12 4°; C1 on C2 axial; C3 on C2 equatorial	1.37
4	C1-C2-C3-C4 -3°; C3-C4-C5-C6 -5°; C7-C8-C9-O10 -59°; C8-C9-O10-C11 -78°; C9-O10-C11-N12 -10°; C1 on C2 axial; C3 on C2 equatorial	5.46
5	C1-C2-C3-C4 120°; C3-C4-C5-C6 0°; C7-C8-C9-O10 -59°; C8-C9-O10-C11 -78°; C9-O10-C11-N12 -5°; C1 on C2 axial; C3 on C2 equatorial	7.33

**C[C@]1(/C=C/[C@@H]2CC[C@H](COc3nc[nH]n3)C2)CNCSC1**

conformer	shape	energy above the lowest (kJ/mol)
1	C1-C2-C3-C4 -2°; C3-C4-C5-C6 -123°; C7-C8-C9-O10 -57°; C8-C9-O10-C11 177°; C9-O10-C11-N12 -179°; C1 on C2 axial; C3 on C2 equatorial	0.00
2	C1-C2-C3-C4 -4°; C3-C4-C5-C6 -126°; C7-C8-C9-O10 -177°; C8-C9-O10-C11 -80°; C9-O10-C11-N12 177°; C1 on C2 axial; C3 on C2 equatorial	3.79
3	C1-C2-C3-C4 -122°; C3-C4-C5-C6 -122°; C7-C8-C9-O10 -172°; C8-C9-O10-C11 -79°; C9-O10-C11-N12 178°; C1 on C2 axial; C3 on C2 equatorial	6.14
4	C1-C2-C3-C4 121°; C3-C4-C5-C6 -3°; C7-C8-C9-O10 -57°; C8-C9-O10-C11 179°; C9-O10-C11-N12 -1°; C1 on C2 axial; C3 on C2 equatorial	8.02
5	C1-C2-C3-C4 1°; C3-C4-C5-C6 -119°; C7-C8-C9-O10 66°; C8-C9-O10-C11 -103°; C9-O10-C11-N12 175°; C1 on C2 axial; C3 on C2 equatorial	8.69

**C[C@]1(/C=C/[C@@H]2CC[C@@H](COc3nc[nH]n3)C2)CNCSC1**

conformer	shape	energy above the lowest (kJ/mol)
1	C1-C2-C3-C4 1°; C3-C4-C5-C6 -121°; C7-C8-C9-O10 63°; C8-C9-O10-C11 -179°; C9-O10-C11-N12 0°; C1 on C2 axial; C3 on C2 equatorial	0.00
2	C1-C2-C3-C4 -118°; C3-C4-C5-C6 -119°; C7-C8-C9-O10 -175°; C8-C9-O10-C11 -177°; C9-O10-C11-N12 -179°; C1 on C2 axial; C3 on C2 equatorial	1.64
3	C1-C2-C3-C4 0°; C3-C4-C5-C6 117°; C7-C8-C9-O10 178°; C8-C9-O10-C11 180°; C9-O10-C11-N12 0°; C1 on C2 axial; C3 on C2 equatorial	4.79
4	C1-C2-C3-C4 -121°; C3-C4-C5-C6 -121°; C7-C8-C9-O10 56°; C8-C9-O10-C11 179°; C9-O10-C11-N12 179°; C1 on C2 axial; C3 on C2 equatorial	5.35
5	C1-C2-C3-C4 0°; C3-C4-C5-C6 -119°; C7-C8-C9-O10 173°; C8-C9-O10-C11 76°; C9-O10-C11-N12 10°; C1 on C2 axial; C3 on C2 equatorial	5.41

**C[C@]1(/C=C/Cc2cccc(CO)c2)CCCCCS1**

conformer	shape	energy above the lowest (kJ/mol)
1	C1-C2-C3-C4 -134°; C3-C4-C5-C6 108°; C4-C5-C6-C7 129°; C9-C10-C11-O12 48°; C10-C11-O12-H32 55°	0.00
2	C1-C2-C3-C4 -134°; C3-C4-C5-C6 16°; C4-C5-C6-C7 -113°; C9-C10-C11-O12 85°; C10-C11-O12-H32 54°	0.79
3	C1-C2-C3-C4 1°; C3-C4-C5-C6 3°; C4-C5-C6-C7 -96°; C9-C10-C11-O12 -137°; C10-C11-O12-H32 57°	1.44
4	C1-C2-C3-C4 122°; C3-C4-C5-C6 -119°; C4-C5-C6-C7 43°; C9-C10-C11-O12 -140°; C10-C11-O12-H32 55°	2.73
5	C1-C2-C3-C4 -1°; C3-C4-C5-C6 2°; C4-C5-C6-C7 -90°; C9-C10-C11-O12 57°; C10-C11-O12-H32 52°	4.37

**C[C@]1(/C=C\Cc2cccc(CO)c2)CCCCCS1**

conformer	shape	energy above the lowest (kJ/mol)
1	C1-C2-C3-C4 -64°; C3-C4-C5-C6 -113°; C4-C5-C6-C7 -144°; C9-C10-C11-O12 -116°; C10-C11-O12-H32 54°	0.00
2	C1-C2-C3-C4 58°; C3-C4-C5-C6 -115°; C4-C5-C6-C7 31°; C9-C10-C11-O12 50°; C10-C11-O12-H32 54°	0.94
3	C1-C2-C3-C4 -178°; C3-C4-C5-C6 -130°; C4-C5-C6-C7 -90°; C9-C10-C11-O12 -136°; C10-C11-O12-H32 -168°	4.13
4	C1-C2-C3-C4 -129°; C3-C4-C5-C6 -87°; C4-C5-C6-C7 -163°; C9-C10-C11-O12 111°; C10-C11-O12-H32 -50°	6.55
5	C1-C2-C3-C4 -10°; C3-C4-C5-C6 -84°; C4-C5-C6-C7 -6°; C9-C10-C11-O12 -143°; C10-C11-O12-H32 58°	8.88

**C[C@]1(/C=C/c2ccc(S)cc2)CCCOCC1**

conformer	shape	energy above the lowest (kJ/mol)
1	C1-C2-C3-C4 -1°; C3-C4-C5-C6 13°; C7-C8-S9-H25 -179°	0.00
2	C1-C2-C3-C4 -3°; C3-C4-C5-C6 -16°; C7-C8-S9-H25 7°	1.06
3	C1-C2-C3-C4 -118°; C3-C4-C5-C6 -179°; C7-C8-S9-H25 -5°	1.33
4	C1-C2-C3-C4 -124°; C3-C4-C5-C6 -162°; C7-C8-S9-H25 178°	1.53
5	C1-C2-C3-C4 -123°; C3-C4-C5-C6 162°; C7-C8-S9-H25 172°	3.30